## Computed isomers (gas phase, 298.15 K)

### C5H9FO (±0.7 kJ/mol)

| isomer | ΔH relative to the lowest isomer listed (kJ/mol) |
| --- | --- |
| COC/C=C/CF | 0 |
| COC/C=C\CF | 10 |

### C10H12O (±0.9 kJ/mol)

| isomer | ΔH relative to the lowest isomer listed (kJ/mol) |
| --- | --- |
| CC#C[C@@H]1C[C@@H]1/C=C/C(C)=O | 0 |
| CC#C[C@@H]1C[C@H]1/C=C/C(C)=O | 6 |
| CC#C[C@@H]1C[C@@H]1/C=C\C(C)=O | 8 |
| CC#C[C@@H]1C[C@H]1/C=C\C(C)=O | 9 |

### C3H9BrN2O2S (±1.7 kJ/mol)

| isomer | ΔH relative to the lowest isomer listed (kJ/mol) |
| --- | --- |
| NCCS(=O)(=O)NCBr | 0 |
| NCCNS(=O)(=O)CBr | 27 |

### C9H11OP (±0.9 kJ/mol)

| isomer | ΔH relative to the lowest isomer listed (kJ/mol) |
| --- | --- |
| COc1ccc(/C=C/P)cc1 | 0 |
| COc1ccc(/C=C\P)cc1 | 8 |

### C12H25NO (±1 kJ/mol)

| isomer | ΔH relative to the lowest isomer listed (kJ/mol) |
| --- | --- |
| CN(C)[C@@H]1CC[C@H](O)C[C@H]1C(C)(C)C | 0 |
| CN(C)[C@@H]1CC[C@@H](O)C[C@H]1C(C)(C)C | 2 |
| CN(C)[C@@H]1CC[C@H](O)C[C@@H]1C(C)(C)C | 15 |
| CN(C)[C@@H]1CC[C@@H](O)C[C@@H]1C(C)(C)C | 18 |

### C11H9F5O (±1.1 kJ/mol)

| isomer | ΔH relative to the lowest isomer listed (kJ/mol) |
| --- | --- |
| FC(F)CO/C=C/c1ccc(C(F)(F)F)cc1 | 0 |
| FC(F)CO/C=C\c1ccc(C(F)(F)F)cc1 | 1 |

### C12H14S (±2 kJ/mol)

| isomer | ΔH relative to the lowest isomer listed (kJ/mol) |
| --- | --- |
| C=C(C)C(=S)CCc1ccccc1 | 0 |
| C=Cc1cccc(/C=C/CSC)c1 | 16 |
| Cc1ccc(C(=S)CC2CC2)cc1 | 31 |
| C=CS[C@@H](C=C)c1ccc(C)cc1 | 37 |
| S/C=C(\Cc1ccccc1)C1CC1 | 49 |

### C13H13F3 (±3 kJ/mol)

| isomer | ΔH relative to the lowest isomer listed (kJ/mol) |
| --- | --- |
| FC(F)(F)c1ccc([C@@H]2C=CCCC2)cc1 | 0 |
| C/C(=C\C1CC1)c1ccc(C(F)(F)F)cc1 | 94 |